Geometry (calculated, gas phase, Å, at the energy minimum):

**O/N=C/c1cc(Cl)nnc1/C=N/O, C6H5ClN4O2**

18
O/N=C/c1cc(Cl)nnc1/C=N/O
H -3.5489 1.1886 2.0428
H 0.4440 1.7198 2.0498
N -0.7603 -1.5205 -1.7206
O -3.2102 0.9110 1.1882
Cl 3.2667 1.8652 2.4409
H -1.9034 -2.5359 -2.7777
H 1.2192 -1.6319 -2.2917
N 2.3299 -0.3749 -0.5224
N 3.0092 0.3095 0.3876
C 0.4774 -1.2260 -1.6110
O -0.9586 -2.3671 -2.8062
H -1.7808 0.1871 -0.5497
C 0.2277 0.3931 0.3741
N -1.8390 0.8631 1.3981
C 0.9434 1.1042 1.3183
C 0.9915 -0.3631 -0.5421
C -1.2370 0.4685 0.3416
C 2.3292 1.0094 1.2800

Rotational constants (GHz): 0.917, 0.440, 0.298

**CN(CNO)[C@@H]1Cc2cccc(CCO)c2[C@@H](S)C1, C14H22N2O2S**

41
CN(CNO)[C@@H]1Cc2cccc(CCO)c2[C@@H](S)C1
C 1.5523 -2.8503 -1.9134
C 0.4859 -0.8101 -1.1714
H 1.5354 -4.4697 -0.5047
H 2.0591 -3.4164 -2.6822
H -1.7883 1.1307 1.3182
H 3.0314 -3.7124 1.1385
N -1.0390 2.6726 -0.8178
S 0.5830 0.0057 2.4552
C 0.6263 -2.7236 0.3265
C -0.4513 1.4119 -0.3705
H -2.1481 0.1143 -0.0823
H 0.4276 1.6910 0.2158
C -0.5286 -0.5981 1.1203
C 0.0182 0.5781 -1.5490
H 0.8163 1.1058 -2.0725
C -1.3385 0.5445 0.5156
H 1.9983 -2.4652 2.7574
H 0.1065 -4.4542 1.4470
C 1.1664 -1.5429 -2.1463
N -1.0920 5.0029 -0.4118
C 0.4164 -3.4267 1.6442
H 0.1563 5.1558 -1.8226
C 1.6792 -3.4776 2.5081
H -2.6462 3.5273 -1.8097
C 0.2208 -1.3941 0.0765
O 0.2217 5.3345 -0.8826
H -1.9032 3.6345 0.8769
O 2.7341 -4.2081 1.9048
C 1.2675 -3.4373 -0.6857
H 1.6305 0.2927 1.6748
H -3.1280 2.2434 -0.6918
H -1.2528 5.6933 0.3119
H 1.3704 -1.0774 -3.1022
C -2.3607 2.5562 -1.4141
H -0.8020 0.4702 -2.2640
H -0.1200 3.5782 0.8029
H 1.4524 -4.0001 3.4357
H -1.2086 -1.2577 1.6591
H -0.3710 -2.9577 2.2329
C -1.0292 3.6918 0.2077
H -2.3485 1.8437 -2.2353

Rotational constants (GHz): 0.673, 0.176, 0.156

**CN(CNO)[C@@H]1Cc2cccc(CCO)c2[C@H](S)C1, C14H22N2O2S**

41
CN(CNO)[C@@H]1Cc2cccc(CCO)c2[C@H](S)C1
H 1.0368 -3.9847 -0.8027
H 0.9348 -3.4353 -3.5523
H 0.3574 -0.3207 -2.2669
C -1.3626 3.1921 0.9735
H -0.0036 -2.5557 -2.3420
C 2.9474 -2.3550 0.0772
H -1.1722 -0.1458 1.1975
H 1.0407 1.9071 0.9537
C 2.9803 -1.9703 1.4119
H -1.2768 3.3774 -0.1058
H -5.7820 2.5314 1.6061
C 2.1219 -2.1626 -2.2764
C 1.4395 -0.1815 0.9294
H -2.1307 3.8488 1.3722
H -3.2502 0.4564 0.9163
C -3.1008 1.5404 0.9410
C 1.3974 -0.5791 -0.4133
H 0.5514 1.0675 2.4299
C -0.7966 0.6673 -0.7515
H 3.0364 -2.7170 -2.4881
H 2.6186 1.1779 -2.1235
H 2.0757 -1.3316 -2.9828
H 2.2412 -0.5800 2.8745
H -3.3956 1.9475 -0.0348
H 3.5425 -3.1949 -0.2576
O -5.2902 1.7120 1.6847
H 3.5946 -2.5142 2.1156
H -1.5502 -0.0638 -1.0476
H -3.7137 1.7384 2.8340
C 2.1616 -1.6707 -0.8526
C 0.9348 -3.0920 -2.5196
H -0.4161 3.4505 1.4416
C 0.5526 0.2333 -1.3547
S 1.4421 1.7614 -1.8640
C 0.5981 0.9889 1.3440
C -0.8104 0.8010 0.7886
C 2.2237 -0.8857 1.8366
H -1.0935 1.6127 -1.2100
N -3.9529 2.1685 1.9462
O 0.9972 -4.2595 -1.7228
N -1.7287 1.8196 1.2944

Rotational constants (GHz): 0.521, 0.177, 0.173